Conformers, computed (gas phase, atoms numbered as in the SMILES, hydrogens last, ±0.004 eV)

O=C(O)c1c[nH]c2cc([N+](=O)[O-])ccc12:

conformer: shape, ΔE (eV)
1: O1-C2-O3-H16 0°; O1-C2-C4-C5 179°; C8-C9-N10-O11 180°, 0.000
2: O1-C2-O3-H16 0°; O1-C2-C4-C5 0°; C8-C9-N10-O11 179°, 0.020
3: O1-C2-O3-H16 -175°; O1-C2-C4-C5 -173°; C8-C9-N10-O11 0°, 0.308
4: O1-C2-O3-H16 170°; O1-C2-C4-C5 -19°; C8-C9-N10-O11 -1°, 0.313

O=C(O)c1ccc2c(-c3ccccc3)c[nH]c2c1:

1: O1-C2-O3-H19 0°; O1-C2-C4-C5 180°; C7-C8-C9-C10 -141°, 0.000
2: O1-C2-O3-H19 0°; O1-C2-C4-C5 0°; C7-C8-C9-C10 -39°, 0.006
3: O1-C2-O3-H19 173°; O1-C2-C4-C5 164°; C7-C8-C9-C10 40°, 0.240
4: O1-C2-O3-H19 -170°; O1-C2-C4-C5 22°; C7-C8-C9-C10 140°, 0.286

O=C(O)c1ccc2c(C(F)(F)F)c[nH]c2c1:

1: O1-C2-O3-H17 0°; O1-C2-C4-C5 180°; C7-C8-C9-F10 60°, 0.000
2: O1-C2-O3-H17 173°; O1-C2-C4-C5 161°; C7-C8-C9-F10 177°, 0.254
3: O1-C2-O3-H17 -169°; O1-C2-C4-C5 24°; C7-C8-C9-F10 61°, 0.305

O=C(O)c1ccc2c(C3CC3)c[nH]c2c1:

1: O1-C2-O3-H16 0°; O1-C2-C4-C5 180°; C7-C8-C9-C10 78°, 0.000
2: O1-C2-O3-H16 0°; O1-C2-C4-C5 0°; C7-C8-C9-C10 -77°, 0.006
3: O1-C2-O3-H16 0°; O1-C2-C4-C5 -180°; C7-C8-C9-C10 35°, 0.028
4: O1-C2-O3-H16 0°; O1-C2-C4-C5 0°; C7-C8-C9-C10 35°, 0.033
5: O1-C2-O3-H16 173°; O1-C2-C4-C5 163°; C7-C8-C9-C10 78°, 0.238

O=C(O)c1ccc2c(CO)c[nH]c2c1:

1: O1-C2-O3-H15 0°; O1-C2-C4-C5 179°; C7-C8-C9-O10 -61°; C8-C9-O10-H20 -50°, 0.000
2: O1-C2-O3-H15 0°; O1-C2-C4-C5 179°; C7-C8-C9-O10 -179°; C8-C9-O10-H20 -177°, 0.052
3: O1-C2-O3-H15 0°; O1-C2-C4-C5 180°; C7-C8-C9-O10 113°; C8-C9-O10-H20 -47°, 0.054
4: O1-C2-O3-H15 0°; O1-C2-C4-C5 1°; C7-C8-C9-O10 65°; C8-C9-O10-H20 -174°, 0.066
5: O1-C2-O3-H15 173°; O1-C2-C4-C5 162°; C7-C8-C9-O10 -60°; C8-C9-O10-H20 -50°, 0.238

O=C(O)c1ccc2c(Cl)c[nH]c2c1:

1: O1-C2-O3-H14 0°; O1-C2-C4-C5 179°, 0.000
2: O1-C2-O3-H14 173°; O1-C2-C4-C5 162°, 0.248
3: O1-C2-O3-H14 170°; O1-C2-C4-C5 -23°, 0.296

19
O=C(O)c1ccc2c(Cl)c[nH]c2c1 conformer 1, 0.000 eV
O 3.114 -0.306 -1.876
C 2.365 -1.078 -1.328
O 2.593 -2.408 -1.314
C 1.126 -0.693 -0.615
C 0.292 -1.658 -0.011
C -0.860 -1.282 0.651
C -1.184 0.079 0.710
C -2.256 0.820 1.287
Cl -3.575 0.157 2.154
C -2.047 2.145 1.026
N -0.882 2.274 0.308
C -0.336 1.030 0.100
C 0.824 0.660 -0.568
H 3.416 -2.535 -1.802
H 0.568 -2.699 -0.073
H -1.501 -2.017 1.115
H -2.640 2.999 1.300
H -0.502 3.140 -0.022
H 1.485 1.373 -1.041

19
O=C(O)c1ccc2c(Cl)c[nH]c2c1 conformer 2, 0.248 eV
O -0.007 0.690 3.650
C 0.592 -0.075 2.946
O 1.439 -0.973 3.497
C 0.448 -0.107 1.461
C 1.395 -0.722 0.613
C 1.233 -0.731 -0.758
C 0.097 -0.120 -1.299
C -0.397 0.064 -2.623
Cl 0.356 -0.490 -4.056
C -1.571 0.759 -2.544
N -1.840 1.022 -1.222
C -0.840 0.499 -0.441
C -0.675 0.519 0.939
H 1.752 -1.581 2.822
H 2.295 -1.161 1.025
H 1.968 -1.191 -1.403
H -2.229 1.083 -3.330
H -2.642 1.518 -0.884
H -1.376 0.997 1.608

19
O=C(O)c1ccc2c(Cl)c[nH]c2c1 conformer 3, 0.296 eV
O -1.265 -1.559 -3.361
C -1.624 -0.971 -2.380
O -2.919 -0.590 -2.256
C -0.714 -0.618 -1.251
C 0.452 -1.397 -1.101
C 1.358 -1.140 -0.094
C 1.107 -0.070 0.774
C 1.805 0.493 1.884
Cl 3.287 -0.074 2.521
C 1.086 1.561 2.340
N -0.042 1.696 1.564
C -0.053 0.714 0.605
C -0.978 0.449 -0.403
H -3.078 -0.280 -1.361
H 0.614 -2.201 -1.803
H 2.247 -1.743 0.024
H 1.294 2.231 3.155
H -0.737 2.407 1.682
H -1.841 1.090 -0.539